Conformers, computed (gas phase, atoms numbered as in the SMILES, hydrogens last, ±0.4 kJ/mol)

CC(=O)NC1CCN(C(C)=O)CC1

| conformer | shape | relative energy (kJ/mol) |
| --- | --- | --- |
| 1 | C1-C2-N4-C5 -179°; C2-N4-C5-C6 -77°; C7-N8-C9-C10 -179° | 0.0 |
| 2 | C1-C2-N4-C5 -10°; C2-N4-C5-C6 -84°; C7-N8-C9-C10 176° | 11.1 |
| 3 | C1-C2-N4-C5 -11°; C2-N4-C5-C6 -84°; C7-N8-C9-C10 178° | 11.2 |
| 4 | C1-C2-N4-C5 -179°; C2-N4-C5-C6 -74°; C7-N8-C9-C10 0° | 12.1 |
| 5 | C1-C2-N4-C5 -175°; C2-N4-C5-C6 -58°; C7-N8-C9-C10 1° | 13.6 |

C=C[C@@H](OC/C=C/C#CC)B(O)O

| conformer | shape | relative energy (kJ/mol) |
| --- | --- | --- |
| 1 | C1-C2-C3-O4 127°; C2-C3-O4-C5 -66°; C3-O4-C5-C6 -68°; O4-C5-C6-C7 120°; C2-C3-B11-O12 57°; hydrogen bond O13-H···O4 2.08 Å | 0.0 |
| 2 | C1-C2-C3-O4 127°; C2-C3-O4-C5 -68°; C3-O4-C5-C6 -177°; O4-C5-C6-C7 -123°; C2-C3-B11-O12 -121°; hydrogen bond O12-H···O4 2.09 Å | 3.4 |
| 3 | C1-C2-C3-O4 134°; C2-C3-O4-C5 -65°; C3-O4-C5-C6 -67°; O4-C5-C6-C7 120°; C2-C3-B11-O12 46°; hydrogen bond O13-H···O4 2.13 Å | 3.5 |

C=C[C@@H](OC/C=C\C#CC)B(O)O

| conformer | shape | relative energy (kJ/mol) |
| --- | --- | --- |
| 1 | C1-C2-C3-O4 -10°; C2-C3-O4-C5 -80°; C3-O4-C5-C6 -74°; O4-C5-C6-C7 111°; C2-C3-B11-O12 56°; hydrogen bond O13-H···O4 2.11 Å | 0.0 |
| 2 | C1-C2-C3-O4 125°; C2-C3-O4-C5 -74°; C3-O4-C5-C6 -76°; O4-C5-C6-C7 118°; C2-C3-B11-O12 57°; hydrogen bond O13-H···O4 2.08 Å | 1.5 |
| 3 | C1-C2-C3-O4 128°; C2-C3-O4-C5 -70°; C3-O4-C5-C6 179°; O4-C5-C6-C7 130°; C2-C3-B11-O12 57°; hydrogen bond O13-H···O4 2.09 Å | 6.3 |
| 4 | C1-C2-C3-O4 136°; C2-C3-O4-C5 -67°; C3-O4-C5-C6 -175°; O4-C5-C6-C7 -128°; C2-C3-B11-O12 46°; hydrogen bond O13-H···O4 2.13 Å | 10.2 |
| 5 | C1-C2-C3-O4 128°; C2-C3-O4-C5 -76°; C3-O4-C5-C6 -78°; O4-C5-C6-C7 115°; C2-C3-B11-O12 145° | 29.6 |